Computed geometry and vibrations of CN(C)c1nc(C#N)c[nH]1, C6H8N4 (gas phase, Å, at the energy minimum)

Vibrational wavenumbers, cm⁻¹: 47, 119, 127, 177, 189, 205, 271, 343, 373, 449, 476, 497, 548, 582, 657, 680, 741, 756, 947, 1001, 1037, 1086, 1109, 1129, 1177, 1215, 1276, 1292, 1329, 1393, 1450, 1470, 1476, 1498, 1508, 1512, 1521, 1591, 1645, 2290, 2992, 3010, 3086, 3110, 3138, 3171, 3293, 3690
Zero-point energy: 89.6 kcal/mol
Entropy at 298.15 K (vibrations below 60 cm^-1 counted as 60): 403.7 J/(mol K)
Rotational constants (GHz): 3.555, 0.797, 0.661

18
C6H8N4
C 1.506 0.052 1.804
H -1.610 -0.305 -2.699
N -0.417 0.357 -1.140
C 1.112 -1.228 1.548
H -1.317 1.922 -2.145
C -0.886 1.727 -1.167
H 1.029 1.793 0.683
C 0.226 -0.055 0.002
H -1.646 1.931 -0.404
H -0.861 -1.588 -1.729
N 0.923 0.805 0.808
N 0.304 -1.294 0.426
H -2.253 -0.708 -1.089
C -1.344 -0.618 -1.693
N 1.735 -3.308 2.944
H 2.111 0.479 2.580
C 1.447 -2.384 2.309
H -0.058 2.423 -1.038